Computed enthalpies of isomers (gas phase, 298.15 K)

C6H12FNO3S (±0.9 kJ/mol)

isomer	relative enthalpy (kJ/mol)
CO/C(CCF)=N/CS(C)(=O)=O	0.0
CO/C(CCF)=N\CS(C)(=O)=O	17.9

C7H16N2O2 (±2 kJ/mol)

isomer	relative enthalpy (kJ/mol)
CC(C)(C)CNC(=O)NCO	0.0
COCNC(=O)NC(C)(C)C	45.8
CCCNC(=O)[C@H](CN)CO	47.5
CC(=O)OC[C@H](N)CN(C)C	109.8
CN(C)CC(=O)C[C@H](O)CN	154.6
C[C@@H]1[C@@H](N(C)C)CO[C@H]1NO	313.3